**Conformers, calculated (isolated molecules, atoms numbered as in the SMILES, hydrogens last, ±0.4 kJ/mol)**

CN(C)CCc1cccc(CN)c1:

conformer: shape | ΔE (kJ/mol)
- 1: C1-N2-C4-C5 171°; N2-C4-C5-C6 -174°; C4-C5-C6-C7 86°; C9-C10-C11-N12 140°; C10-C11-N12-H29 178° | 0.0
- 2: C1-N2-C4-C5 171°; N2-C4-C5-C6 -172°; C4-C5-C6-C7 -101°; C9-C10-C11-N12 136°; C10-C11-N12-H29 178° | 0.3
- 3: C1-N2-C4-C5 171°; N2-C4-C5-C6 -173°; C4-C5-C6-C7 90°; C9-C10-C11-N12 42°; C10-C11-N12-H29 65° | 0.4
- 4: C1-N2-C4-C5 -164°; N2-C4-C5-C6 68°; C4-C5-C6-C7 101°; C9-C10-C11-N12 92°; C10-C11-N12-H29 -57° | 1.9
- 5: C1-N2-C4-C5 164°; N2-C4-C5-C6 -67°; C4-C5-C6-C7 82°; C9-C10-C11-N12 -87°; C10-C11-N12-H29 -57° | 2.3

Cc1ccc(/C(C[N+](=O)[O-])=N\O)cc1:

- 1: C4-C5-C6-C7 -146°; C5-C6-C7-N8 56°; C6-C7-N8-O9 42°; C6-N11-O12-H22 177° | 0.0
- 2: C4-C5-C6-C7 142°; C5-C6-C7-N8 83°; C6-C7-N8-O9 16°; C6-N11-O12-H22 -176° | 3.3
- 3: C4-C5-C6-C7 -80°; C5-C6-C7-N8 89°; C6-C7-N8-O9 116°; C6-N11-O12-H22 -179° | 12.5

CC(=O)NC(=O)Nc1ccc(N)cc1:

- 1: C1-C2-N4-C5 -179°; C2-N4-C5-O6 180°; N4-C5-N7-C8 -179°; C5-N7-C8-C9 0°; C10-C11-N12-H22 -154°; hydrogen bond N7-H···O3 1.84 Å | 0.0
- 2: C1-C2-N4-C5 -2°; C2-N4-C5-O6 -3°; N4-C5-N7-C8 178°; C5-N7-C8-C9 4°; C10-C11-N12-H22 -155° | 27.5

O=C1NC(=O)[C@@H](c2ccc(Cl)cc2)[C@@H]1CCO:

- 1: C4-C6-C7-C8 -140°; C6-C14-C15-C16 -50°; C14-C15-C16-O17 -44°; C15-C16-O17-H29 -57° | 0.0
- 2: C4-C6-C7-C8 47°; C6-C14-C15-C16 170°; C14-C15-C16-O17 81°; C15-C16-O17-H29 -57°; hydrogen bond O17-H···O1 1.89 Å | 0.1
- 3: C4-C6-C7-C8 -138°; C6-C14-C15-C16 -171°; C14-C15-C16-O17 -44°; C15-C16-O17-H29 85°; hydrogen bond O17-H···O1 2.15 Å | 4.1
- 4: C4-C6-C7-C8 63°; C6-C14-C15-C16 74°; C14-C15-C16-O17 -66°; C15-C16-O17-H29 174° | 4.4